Reaction enthalpies from bond strengths, computed (isolated molecules, 298.15 K, bond dissociation enthalpies in kcal/mol, ±0.5 kcal/mol):

Oc1cccc(Br)c1 + methane, C -> methanol, CO + bromobenzene, Brc1ccccc1; broken O-C in Oc1cccc(Br)c1 111.4, C-H in methane, C 104.7; formed O-C in methanol, CO 91.8, C-H in bromobenzene, Brc1ccccc1 112.8; ΔH 216.1 - 204.6 = 11.5 kcal/mol

C=CC1CC(O)OC1=O + hydrogen chloride, Cl -> vinyl chloride, C=CCl + O=C1CCC(O)O1; broken C-C in C=CC1CC(O)OC1=O 95.3, Cl-H in hydrogen chloride, Cl 103.0; formed C-Cl in vinyl chloride, C=CCl 94.6, C-H in O=C1CCC(O)O1 95.6; ΔH 198.3 - 190.2 = 8.1 kcal/mol